Conformers, calculated (isolated molecules, atoms numbered as in the SMILES, hydrogens last, ±0.4 kJ/mol)

**CCO[C@@]1(S(C)(=O)=O)CO[C@@H](C#C[C@]2(NC)CC[C@@H](CO)CN2)C1**

{"conformer": "1", "shape": "C1-C2-O3-C4 148°; C2-O3-C4-S5 71°; O3-C4-S5-C6 56°; C13-C14-N15-C16 -58°; C18-C19-C20-O21 -175°; C13 on C14 equatorial; N15 on C14 axial; C20 on C19 equatorial", "relative_energy_kj_per_mol": 0.0}
{"conformer": "2", "shape": "C1-C2-O3-C4 -176°; C2-O3-C4-S5 -167°; O3-C4-S5-C6 -48°; C13-C14-N15-C16 56°; C18-C19-C20-O21 -177°; C13 on C14 equatorial; N15 on C14 axial; C20 on C19 equatorial", "relative_energy_kj_per_mol": 4.0}
{"conformer": "3", "shape": "C1-C2-O3-C4 -174°; C2-O3-C4-S5 178°; O3-C4-S5-C6 54°; C13-C14-N15-C16 53°; C18-C19-C20-O21 -60°; C13 on C14 equatorial; N15 on C14 axial; C20 on C19 equatorial", "relative_energy_kj_per_mol": 5.1}
{"conformer": "4", "shape": "C1-C2-O3-C4 162°; C2-O3-C4-S5 63°; O3-C4-S5-C6 -83°; C13-C14-N15-C16 58°; C18-C19-C20-O21 -175°; C13 on C14 equatorial; N15 on C14 axial; C20 on C19 equatorial", "relative_energy_kj_per_mol": 7.1}
{"conformer": "5", "shape": "C1-C2-O3-C4 176°; C2-O3-C4-S5 -79°; O3-C4-S5-C6 -38°; C13-C14-N15-C16 -59°; C18-C19-C20-O21 61°; C13 on C14 equatorial; N15 on C14 axial; C20 on C19 equatorial", "relative_energy_kj_per_mol": 11.7}

**CCO[C@@]1(S(C)(=O)=O)CO[C@H](C#C[C@@]2(NC)CC[C@@H](CO)CN2)C1**

{"conformer": "1", "shape": "C1-C2-O3-C4 -146°; C2-O3-C4-S5 -68°; O3-C4-S5-C6 -55°; C13-C14-N15-C16 63°; C18-C19-C20-O21 -177°; C13 on C14 axial; N15 on C14 equatorial; C20 on C19 equatorial", "relative_energy_kj_per_mol": 0.0}
{"conformer": "2", "shape": "C1-C2-O3-C4 -163°; C2-O3-C4-S5 -67°; O3-C4-S5-C6 -171°; C13-C14-N15-C16 60°; C18-C19-C20-O21 -178°; C13 on C14 axial; N15 on C14 equatorial; C20 on C19 equatorial", "relative_energy_kj_per_mol": 5.4}
{"conformer": "3", "shape": "C1-C2-O3-C4 160°; C2-O3-C4-S5 64°; O3-C4-S5-C6 49°; C13-C14-N15-C16 63°; C18-C19-C20-O21 62°; C13 on C14 axial; N15 on C14 equatorial; C20 on C19 equatorial", "relative_energy_kj_per_mol": 7.0}
{"conformer": "4", "shape": "C1-C2-O3-C4 166°; C2-O3-C4-S5 -87°; O3-C4-S5-C6 -52°; C13-C14-N15-C16 -61°; C18-C19-C20-O21 62°; hydrogen bond O21-H···N23 2.01 Å", "relative_energy_kj_per_mol": 11.2}
{"conformer": "5", "shape": "C1-C2-O3-C4 166°; C2-O3-C4-S5 66°; O3-C4-S5-C6 49°; C13-C14-N15-C16 57°; C18-C19-C20-O21 -176°; C13 on C14 equatorial; N15 on C14 axial; C20 on C19 axial", "relative_energy_kj_per_mol": 14.6}